**Acidities, computed (gas phase, 298.15 K, ±0.5 kcal/mol)**

C=CC(=O)CC(=O)C(F)(F)F

ion formed	atom	deprotonation enthalpy (kcal/mol)
C=CC(=O)[CH-]C(=O)C(F)(F)F	C	322.7

C=CCC(=O)CC(=O)S

ion formed	atom	deprotonation enthalpy (kcal/mol)
C=CCC(=O)CC(=O)[S-]	S	326.5
C=CCC(=O)[CH-]C(=O)S	C	330.4
C=C[CH-]C(=O)CC(=O)S	C	341.2

C=CCC(=O)CC(=O)[SiH3]

ion formed	atom	deprotonation enthalpy (kcal/mol)
C=CCC(=O)[CH-]C(=O)[SiH3]	C	327.7

C=CCC(=O)CC(=O)[Si](C)(C)C

ion formed	atom	deprotonation enthalpy (kcal/mol)
C=CCC(=O)[CH-]C(=O)[Si](C)(C)C	C	333.7

CC#CC(=O)CC(=O)NC(C)=O

ion formed	atom	deprotonation enthalpy (kcal/mol)
CC#CC(=O)[CH-]C(=O)NC(C)=O	C	325.4
CC#CC(=O)CC(=O)[N-]C(C)=O	N	340.7
[CH2-]C(=O)NC(=O)CC(=O)C#CC	C	352.6

CC#CC(=O)CC(=O)O

ion formed	atom	deprotonation enthalpy (kcal/mol)
CC#CC(=O)[CH-]C(=O)O	C	326.9
CC#CC(=O)CC(=O)[O-]	O	337.2

CC(=O)C(=O)CC(=O)N(C)C

ion formed	atom	deprotonation enthalpy (kcal/mol)
CC(=O)C(=O)[CH-]C(=O)N(C)C	C	341.7
[CH2-]C(=O)C(=O)CC(=O)N(C)C	C	349.1

CC(=O)C(=O)CC(N)=O

ion formed	atom	deprotonation enthalpy (kcal/mol)
CC(=O)C(=O)[CH-]C(N)=O	C	329.9
[CH2-]C(=O)C(=O)CC(N)=O	C	339.5
CC(=O)C(=O)CC([NH-])=O	N	346.5

CC(=O)CC(=O)Br

ion formed	atom	deprotonation enthalpy (kcal/mol)
CC(=O)[CH-]C(=O)Br	C	322.1
[CH2-]C(=O)CC(=O)Br	C	352.8

CC(=O)CC(=O)C1CC1

ion formed	atom	deprotonation enthalpy (kcal/mol)
CC(=O)[CH-]C(=O)C1CC1	C	340.2
[CH2-]C(=O)CC(=O)C1CC1	C	358.4
CC(=O)CC(=O)[C-]1CC1	C	370.6

CC(=O)CC(=O)CC(=O)B(O)O

ion formed	atom	deprotonation enthalpy (kcal/mol)
CC(=O)CC(=O)[CH-]C(=O)B(O)O	C	316.5
CC(=O)[CH-]C(=O)CC(=O)B(O)O	C	322.9
CC(=O)CC(=O)CC(=O)B([O-])O	O	336.4

CC(=O)CC(=O)CC(=O)c1ccc(Cl)cc1

ion formed	atom	deprotonation enthalpy (kcal/mol)
CC(=O)CC(=O)[CH-]C(=O)c1ccc(Cl)cc1	C	327.6
CC(=O)[CH-]C(=O)CC(=O)c1ccc(Cl)cc1	C	328.4
[CH2-]C(=O)CC(=O)CC(=O)c1ccc(Cl)cc1	C	345.5